**Calculated reaction enthalpies from bond strengths (gas phase, 298.15 K, bond dissociation enthalpies in kJ/mol, from a machine-learned potential, ±2 kJ/mol)**

CSc1cccc(C=CCC(N)=O)c1 + F → CSc1cccc(C=CCF)c1 + NC=O; broken C-C in CSc1cccc(C=CCC(N)=O)c1 286.6, F-H in F 570.3; formed C-F in CSc1cccc(C=CCF)c1 387.4, C-H in NC=O 392.6; ΔH 856.9 - 780.0 = 76.9 kJ/mol

S=CCBr + CCl → CBr + S=CCCl; broken Br-C in S=CCBr 207.2, C-Cl in CCl 349.7; formed Br-C in CBr 293.5, C-Cl in S=CCCl 261.8; ΔH 556.9 - 555.3 = 1.6 kJ/mol

Fc1cccc(Br)n1 + Cl → Clc1cccc(Br)n1 + F; broken C-F in Fc1cccc(Br)n1 528.7, Cl-H in Cl 431.1; formed C-Cl in Clc1cccc(Br)n1 389.2, F-H in F 570.3; ΔH 959.8 - 959.5 = 0.3 kJ/mol